Geometry (calculated, gas phase, Å, at the energy minimum)

35
C11H16F3NO4
F 3.77 -2.56 1.72
C 2.12 1.07 0.18
O -0.44 -2.20 -1.04
H 1.65 1.66 0.96
H -4.93 0.57 1.66
C 3.18 -1.97 0.70
O -2.35 0.82 2.18
H -0.03 -0.37 1.61
H -4.66 -0.37 0.17
C 0.07 -0.45 0.53
F 2.69 -2.92 -0.11
N -2.21 0.27 -0.01
H 0.64 2.52 -2.63
H 3.18 0.98 0.43
H -0.71 1.54 0.53
H 1.71 -0.80 -0.81
H 2.43 1.06 -1.94
H -0.15 0.16 -2.11
C -0.46 1.04 -1.54
H -4.32 -1.08 1.76
H -1.21 -3.37 0.74
O 2.23 -1.16 1.17
C -2.88 0.35 1.18
C 0.59 2.14 -1.61
H 0.26 2.97 -0.98
H -1.37 1.41 -2.01
O -0.92 -2.53 1.12
C 2.00 1.74 -1.19
C -0.81 0.66 -0.10
C 1.55 -0.34 0.17
C -0.44 -1.80 0.10
H -2.64 -0.19 -0.79
H 2.63 2.63 -1.19
F 4.11 -1.33 -0.02
C -4.29 -0.17 1.17

Structure: CC(=O)N[C@@H]1CCCC[C@@H](OC(F)(F)F)[C@@H]1C(=O)O